Electron affinities of radicals (calculated, isolated molecules, 298.15 K, from a machine-learned potential, ±0.6 kcal/mol)

radical: anion | electron affinity (kcal/mol)
[O]C(=O)c1nc(Cc2ccccc2)co1: O=C([O-])c1nc(Cc2ccccc2)co1 | 90.1